Conformers, computed (gas phase, atoms numbered as in the SMILES, hydrogens last, machine-learned potential, ±0.4 kJ/mol)

**CC1=C[C@H]1C1CCC1**

conformer: shape; relative energy (kJ/mol)
- 1: C3-C4-C5-C6 157°; 0.0
- 2: C3-C4-C5-C6 -83°; 0.4
- 3: C3-C4-C5-C6 144°; 0.5
- 4: C3-C4-C5-C6 -81°; 3.0
- 5: C3-C4-C5-C6 155°; 3.1

**CC1=C[C@H]1CC#N**

- 1: C3-C4-C5-C6 144°; 0.0
- 2: C3-C4-C5-C6 -86°; 1.6

**CC1=C[C@H]1CC(=O)O**

conformer: shape | relative energy (kJ/mol)
- 1: C3-C4-C5-C6 138°; C4-C5-C6-O7 -17°; C5-C6-O8-H16 178° | 0.0
- 2: C3-C4-C5-C6 35°; C4-C5-C6-O7 82°; C5-C6-O8-H16 177° | 0.5
- 3: C3-C4-C5-C6 138°; C4-C5-C6-O7 -83°; C5-C6-O8-H16 -177° | 0.7
- 4: C3-C4-C5-C6 27°; C4-C5-C6-O7 -93°; C5-C6-O8-H16 -177° | 2.1
- 5: C3-C4-C5-C6 -86°; C4-C5-C6-O7 -5°; C5-C6-O8-H16 179° | 2.9

**CC1=C[C@H]1Cc1ccccc1**

- 1: C3-C4-C5-C6 145°; C4-C5-C6-C7 -96° | 0.0
- 2: C3-C4-C5-C6 148°; C4-C5-C6-C7 -89° | 0.0
- 3: C3-C4-C5-C6 -85°; C4-C5-C6-C7 -92° | 1.1
- 4: C3-C4-C5-C6 -85°; C4-C5-C6-C7 92° | 1.2

**CC1=C[C@H]1N(C)C**

conformer: shape; relative energy (kJ/mol)
- 1: C3-C4-N5-C6 -85°; 0.0
- 2: C3-C4-N5-C6 155°; 3.7

**CC1=C[C@H]1Oc1ccccc1**

conformer: shape | relative energy (kJ/mol)
- 1: C3-C4-O5-C6 146°; C4-O5-C6-C7 177° | 0.0
- 2: C3-C4-O5-C6 149°; C4-O5-C6-C7 173° | 0.0
- 3: C3-C4-O5-C6 -89°; C4-O5-C6-C7 -174° | 0.6